## Calculated isomers (gas phase, 298.15 K)

### C3H9FOSi (±1.2 kJ/mol)

isomer: relative enthalpy (kJ/mol)
O[C@H](CF)C[SiH3]: 0.0
CO[C@H](F)C[SiH3]: 9.2
FCCOC[SiH3]: 72.2

### C20H22N2O (±4 kJ/mol)

CC(C)(C)c1c(Cc2cccc(N)c2)ccc2c(O)nccc12: 0.0
Cc1c2cc(CO[C@H]3CCC[C@@H]3C)ccc2cc2ccnnc12: 130.0
C[C@H](CNO)c1ccccc1CCc1cnc2ccccc2c1: 142.2
C#Cc1cc(CCc2cccnc2)ccc1O[C@H]1CCCCN1: 228.2

### C2H2ClN3 (±0.7 kJ/mol)

[N-]=[N+]=N/C=C\Cl: 0.0
[N-]=[N+]=N/C=C/Cl: 2.6

### C9H14N2 (±0.9 kJ/mol)

C=C[C@H](C#N)N/C=C/C(C)C: 0.0
C=C[C@H](C#N)N/C=C\C(C)C: 3.7

### C9H6F3N3O3S (±3 kJ/mol)

Oc1scnc1[C@](O)(OC(F)(F)F)c1ccncn1: 0.0
O=S(=O)(c1nnc[nH]1)c1ccccc1OC(F)(F)F: 121.4
C=C[C@H](O)O/C(=C\OC(F)(F)F)c1nnc(C#N)s1: 259.6

### C7H9NO3 (±0.9 kJ/mol)

CO/C(Cc1ccco1)=N/O: 0.0
CO/C(Cc1ccco1)=N\O: 14.5

### C9H11NO3 (±2 kJ/mol)

CC(=O)N[C@@H]1C=C[C@H](C(=O)O)C=C1: 0.0
O=[N+]([O-])[C@H]1CC[C@H](c2ccco2)C1: 309.9

### C9H16NO2P (±1 kJ/mol)

C=C[C@H](OC/C=C/P(C)C)C(N)=O: 0.0
C=C[C@H](OC/C=C\P(C)C)C(N)=O: 1.0